## Bonds broken and formed, calculated (gas phase, 298.15 K, bond dissociation enthalpies in kJ/mol, from a machine-learned potential, ±2 kJ/mol)

CCC(O)C(=O)OC[N+](=O)[O-] + N (ammonia) → CCC(N)C(=O)OC[N+](=O)[O-] + O (water): ΔH -11 kJ/mol
  broken: C-O in CCC(O)C(=O)OC[N+](=O)[O-] 372, N-H in N (ammonia) 449
  formed: C-N in CCC(N)C(=O)OC[N+](=O)[O-] 336, O-H in O (water) 496

O=C(O)CC=CCBr + Br (hydrogen bromide) → BrCC=CCBr + O=CO (formic acid): ΔH 43 kJ/mol
  broken: C-C in O=C(O)CC=CCBr 321, Br-H in Br (hydrogen bromide) 365
  formed: C-Br in BrCC=CCBr 231, C-H in O=CO (formic acid) 412

C=CCSCOC(C)=O + O (water) → CC(=O)OCO + C=CCS: ΔH 16 kJ/mol
  broken: C-S in C=CCSCOC(C)=O 308, O-H in O (water) 496
  formed: C-O in CC(=O)OCO 421, S-H in C=CCS 367